**Calculated tautomers (gas phase, 298.15 K, machine-learned potential, ±1.5 kJ/mol)**

tautomer A: tautomer B | ΔH (A to B) (kJ/mol) | ΔG (A to B) (kJ/mol)
- C=C(C)C1CCOC1=O: C=C(C)C1=C(O)OCC1 | 77 | 76
- C=CC1CCOC1=O: C=CC1=C(O)OCC1 | 73 | 71
- C=CC1COC(=O)C1: C=CC1C=C(O)OC1 | 102 | 100